# Geometry, calculated (isolated molecules, Å, at the energy minimum)

## COC(=O)C(=O)c1c(/C=N\c2ccsc2F)cccc1[N+](=O)[O-], C14H9FN2O5S

Rotational constants (GHz): 0.338, 0.272, 0.206

32
COC(=O)C(=O)c1c(/C=N\c2ccsc2F)cccc1[N+](=O)[O-] C14H9FN2O5S
C 1.143 -0.352 3.727
O 1.372 -0.849 2.401
C 0.870 -0.087 1.446
O 0.254 0.937 1.605
C 1.162 -0.659 0.054
O 1.586 -1.772 -0.109
C 0.781 0.224 -1.101
C -0.063 -0.279 -2.097
C -0.621 -1.660 -2.066
N -1.336 -2.211 -1.168
C -1.748 -1.501 -0.030
C -1.674 -2.054 1.287
C -2.266 -1.267 2.226
S -2.961 0.153 1.553
C -2.419 -0.311 -0.005
F -2.725 0.438 -1.062
C -0.394 0.521 -3.192
C 0.067 1.826 -3.294
C 0.897 2.342 -2.310
C 1.248 1.528 -1.248
N 2.219 2.057 -0.286
O 2.319 3.265 -0.181
O 2.889 1.238 0.335
H 0.075 -0.260 3.909
H 1.615 0.620 3.845
H 1.590 -1.082 4.390
H -0.401 -2.265 -2.942
H -1.185 -2.993 1.495
H -2.342 -1.442 3.286
H -1.037 0.115 -3.961
H -0.209 2.435 -4.142
H 1.293 3.345 -2.360

## COC(=O)C(=O)c1cccc(C=O)c1, C10H8O4

Rotational constants (GHz): 1.986, 0.325, 0.289

22
COC(=O)C(=O)c1cccc(C=O)c1 C10H8O4
C 2.395 -1.991 -3.213
O 1.344 -1.122 -2.766
C 1.556 -0.565 -1.581
O 2.516 -0.759 -0.878
C 0.443 0.423 -1.228
O 0.118 1.245 -2.055
C -0.155 0.365 0.129
C 0.192 -0.607 1.067
C -0.433 -0.631 2.313
C -1.397 0.312 2.627
C -1.747 1.288 1.688
C -2.779 2.300 2.010
O -3.365 2.354 3.066
C -1.132 1.313 0.446
H 2.058 -2.382 -4.165
H 3.316 -1.426 -3.331
H 2.552 -2.792 -2.497
H 0.956 -1.334 0.835
H -0.158 -1.387 3.034
H -1.893 0.315 3.587
H -2.989 3.025 1.205
H -1.398 2.058 -0.292

## COC(=O)C(=O)c1cnc(S(N)(=O)=O)o1, C6H6N2O6S

Rotational constants (GHz): 1.852, 0.231, 0.215

21
COC(=O)C(=O)c1cnc(S(N)(=O)=O)o1 C6H6N2O6S
C 0.986 4.676 0.611
O 1.028 3.526 -0.249
C 0.545 2.424 0.293
O 0.091 2.326 1.406
C 0.628 1.245 -0.686
O 1.114 1.364 -1.782
C 0.078 -0.023 -0.196
C -0.505 -0.464 0.954
N -0.820 -1.804 0.814
C -0.419 -2.086 -0.385
S -0.553 -3.662 -1.197
N -1.156 -4.628 -0.056
O 0.772 -4.084 -1.474
O -1.540 -3.505 -2.204
O 0.134 -1.080 -1.067
H 1.383 5.491 0.019
H -0.038 4.876 0.914
H 1.597 4.501 1.492
H -0.708 0.089 1.850
H -0.524 -4.795 0.713
H -2.093 -4.386 0.231

## COC(=O)[C@](Br)(CO)N(c1ncns1)[C@H](C)CO, C9H14BrN3O4S

Rotational constants (GHz): 0.335, 0.323, 0.247

32
COC(=O)[C@](Br)(CO)N(c1ncns1)[C@H](C)CO C9H14BrN3O4S
C -1.192 -2.375 3.086
O -1.495 -1.495 1.993
C -0.477 -1.258 1.196
O 0.594 -1.823 1.261
C -0.788 -0.368 -0.024
Br -2.598 0.437 0.141
C -0.907 -1.371 -1.188
O 0.288 -2.080 -1.432
N 0.222 0.630 -0.185
C 0.620 1.267 0.961
N 0.180 0.953 2.156
C 0.803 1.746 3.072
N 1.674 2.644 2.692
S 1.786 2.548 1.043
C 0.565 1.312 -1.464
C -0.626 1.830 -2.258
C 1.588 0.578 -2.340
O 1.050 -0.303 -3.295
H -0.865 -3.341 2.714
H -0.408 -1.935 3.697
H -2.116 -2.465 3.644
H -1.172 -0.855 -2.104
H -1.723 -2.049 -0.926
H 0.708 -2.269 -0.581
H 0.567 1.637 4.120
H 1.099 2.202 -1.130
H -1.229 1.037 -2.686
H -0.238 2.423 -3.085
H -1.260 2.460 -1.639
H 2.314 0.078 -1.693
H 2.115 1.352 -2.901
H 0.924 -1.148 -2.845

## COC(=O)[C@](Br)(CO)N(c1ncns1)[C@@H](C)CO, C9H14BrN3O4S

Rotational constants (GHz): 0.414, 0.290, 0.233

32
COC(=O)[C@](Br)(CO)N(c1ncns1)[C@@H](C)CO C9H14BrN3O4S
C -2.562 1.013 -2.553
O -1.365 0.543 -1.920
C -1.503 -0.615 -1.288
O -2.501 -1.292 -1.299
C -0.200 -1.075 -0.622
Br 0.837 -1.695 -2.190
C -0.435 -2.264 0.312
O -0.986 -3.389 -0.312
N 0.500 0.008 0.046
C -0.262 0.919 0.708
N -1.551 0.757 0.920
C -2.035 1.863 1.546
N -1.243 2.857 1.858
S 0.271 2.461 1.309
C 1.956 -0.075 0.246
C 2.698 0.989 -0.551
C 2.367 -0.060 1.710
O 1.654 -1.080 2.381
H -3.343 1.147 -1.808
H -2.895 0.300 -3.303
H -2.295 1.959 -3.008
H 0.520 -2.553 0.744
H -1.070 -1.880 1.116
H -1.835 -3.110 -0.672
H -3.081 1.912 1.806
H 2.235 -1.053 -0.139
H 2.462 1.994 -0.203
H 3.774 0.844 -0.456
H 2.427 0.918 -1.601
H 2.181 0.914 2.166
H 3.445 -0.243 1.737
H 1.834 -1.016 3.320

## COC(=O)[C@H](Br)C(=O)N(/C=N\O)c1onnc1OC, C8H9BrN4O6

Rotational constants (GHz): 0.419, 0.255, 0.210

28
COC(=O)[C@H](Br)C(=O)N(/C=N\O)c1onnc1OC C8H9BrN4O6
C 2.731 1.769 1.163
O 1.936 0.587 1.361
C 1.974 -0.273 0.343
O 2.592 -0.117 -0.675
C 1.123 -1.494 0.634
Br 2.243 -2.791 1.515
C 0.537 -2.075 -0.650
O 0.764 -3.176 -1.067
N -0.352 -1.214 -1.316
C -0.774 -1.625 -2.599
N -1.819 -1.250 -3.222
O -2.606 -0.375 -2.471
C -0.579 0.083 -0.875
O -0.186 1.107 -1.646
N -0.526 2.279 -0.965
N -1.060 1.962 0.145
C -1.131 0.607 0.251
O -1.633 -0.054 1.294
C -2.120 0.775 2.357
H 2.371 2.315 0.295
H 2.605 2.353 2.067
H 3.772 1.496 1.018
H 0.329 -1.250 1.334
H -0.138 -2.348 -3.082
H -3.328 -0.183 -3.073
H -1.315 1.388 2.757
H -2.923 1.415 1.999
H -2.487 0.089 3.110